## Conformers (computed, isolated molecules, atoms numbered as in the SMILES, hydrogens last, machine-learned potential, ±0.4 kJ/mol)

### CC[C@H]1CCN([N+](=O)[O-])C(=O)C1

conformer: shape | relative energy (kJ/mol)
1: C1-C2-C3-C4 177°; C5-N6-N7-O8 -14° | 0.00
2: C1-C2-C3-C4 -59°; C5-N6-N7-O8 -13° | 3.51
3: C1-C2-C3-C4 61°; C5-N6-N7-O8 -164° | 11.92
4: C1-C2-C3-C4 177°; C5-N6-N7-O8 -16° | 14.00
5: C1-C2-C3-C4 68°; C5-N6-N7-O8 -16° | 14.72

### CCN1CC[C@H](C(=O)OC)CC1=O

1: C1-C2-N3-C4 92°; C5-C6-C7-O8 -11°; C6-C7-O9-C10 178° | 0.00
2: C1-C2-N3-C4 -82°; C5-C6-C7-O8 -12°; C6-C7-O9-C10 178° | 0.11
3: C1-C2-N3-C4 -82°; C5-C6-C7-O8 -93°; C6-C7-O9-C10 -177° | 0.77
4: C1-C2-N3-C4 91°; C5-C6-C7-O8 125°; C6-C7-O9-C10 -179° | 3.51
5: C1-C2-N3-C4 -82°; C5-C6-C7-O8 124°; C6-C7-O9-C10 -180° | 3.56

### CCN1CC[C@H](C(C)(C)C)CC1=O

1: C1-C2-N3-C4 92°; C5-C6-C7-C8 -51° | 0.00
2: C1-C2-N3-C4 74°; C5-C6-C7-C8 52° | 10.48
3: C1-C2-N3-C4 -82°; C5-C6-C7-C8 -68° | 11.67
4: C1-C2-N3-C4 -78°; C5-C6-C7-C8 -68° | 13.31

### CCN1CC[C@H](C(N)=O)CC1=O

1: C1-C2-N3-C4 81°; C5-C6-C7-N8 -125°; C6-C7-N8-H23 178° | 0.00
2: C1-C2-N3-C4 91°; C5-C6-C7-N8 127°; C6-C7-N8-H23 175° | 3.27
3: C1-C2-N3-C4 -83°; C5-C6-C7-N8 125°; C6-C7-N8-H23 174° | 3.31
4: C1-C2-N3-C4 -82°; C5-C6-C7-N8 -58°; C6-C7-N8-H23 -174° | 11.10

### CCN1CC[C@H](F)CC1=O

conformer: shape; relative energy (kJ/mol)
1: C1-C2-N3-C4 77°; 0.00
2: C1-C2-N3-C4 -92°; 0.50
3: C1-C2-N3-C4 -81°; 11.45
4: C1-C2-N3-C4 -75°; 13.42
5: C1-C2-N3-C4 79°; 14.36